Calculated enthalpies of isomers (isolated molecules, 298.15 K, from a machine-learned potential, ±1 kJ/mol)

**C11H22N2O**

isomer: enthalpy above the lowest of these (kJ/mol)
- CN(C)C[C@@]12CNC[C@@]1(C)CCOC2: 29
- CN(C)C[C@@]12CNC[C@]1(C)CCOC2: 0

**C16H31ClN2O2Si**

- C[C@@H]1CC[C@](Cl)(/C=N/O)N[C@@H]1[Si](C)(C)COC1CCCCC1: 12
- C[C@@H]1CC[C@@](Cl)(/C=N/O)N[C@@H]1[Si](C)(C)COC1CCCCC1: 2
- C[C@@H]1CC[C@@](Cl)(/C=N\O)N[C@H]1[Si](C)(C)COC1CCCCC1: 0

**C8H14ClNO3**

- CO[C@@H]1CC[C@H](Cl)CC[C@@H]1[N+](=O)[O-]: 6
- CO[C@@H]1CC[C@@H](Cl)CC[C@@H]1[N+](=O)[O-]: 3
- CO[C@@H]1CC[C@H](Cl)CC[C@H]1[N+](=O)[O-]: 1
- CO[C@@H]1CC[C@@H](Cl)CC[C@H]1[N+](=O)[O-]: 0

**C11H26N2P2**

- CP(C)NC[C@@]1(P(C)C)CCCC[C@@H]1N: 5
- CP(C)NC[C@@]1(P(C)C)CCCC[C@H]1N: 0

**C8H16NP**

- CC(C)/N=C\C=C/P(C)C: 25
- CC(C)/N=C\C=C\P(C)C: 16
- CC(C)/N=C/C=C\P(C)C: 5
- CC(C)/N=C/C=C/P(C)C: 0

**C9H14OS**

- CS[C@@H]1CC[C@@H](C2CC2)C1=O: 3
- CS[C@@H]1CC[C@H](C2CC2)C1=O: 0

**C10H8F2O2**

- O=C(/C=C(/O)F)Cc1ccc(F)cc1: 57
- O=C(/C=C(\O)F)Cc1ccc(F)cc1: 0

**C9H15FO**

- CC(=O)C[C@@H]1CC[C@H](CF)C1: 0
- CC(=O)C[C@@H]1CC[C@@H](CF)C1: 0